# Conformers (computed, gas phase, atoms numbered as in the SMILES, hydrogens last, ±0.1 kcal/mol)

## C=C(C)C(=O)CC(=O)O

conformer: shape | energy above the lowest (kcal/mol)
- 1: C1-C2-C4-O5 180°; C2-C4-C6-C7 -180°; C4-C6-C7-O8 179°; C6-C7-O9-H17 1°; hydrogen bond O9-H···O5 1.71 Å | 0.00
- 2: C1-C2-C4-O5 -175°; C2-C4-C6-C7 65°; C4-C6-C7-O8 -127°; C6-C7-O9-H17 180° | 0.34
- 3: C1-C2-C4-O5 -179°; C2-C4-C6-C7 179°; C4-C6-C7-O8 -97°; C6-C7-O9-H17 -176° | 0.64
- 4: C1-C2-C4-O5 173°; C2-C4-C6-C7 -72°; C4-C6-C7-O8 -18°; C6-C7-O9-H17 177° | 0.87
- 5: C1-C2-C4-O5 0°; C2-C4-C6-C7 179°; C4-C6-C7-O8 -178°; C6-C7-O9-H17 -1°; hydrogen bond O9-H···O5 1.71 Å | 1.84

## N#Cc1ccc(C[C@H](Cl)C=O)cc1

- 1: C5-C6-C7-C8 -81°; C6-C7-C8-Cl9 -67°; C7-C8-C10-O11 -13° | 0.00
- 2: C5-C6-C7-C8 -95°; C6-C7-C8-Cl9 -165°; C7-C8-C10-O11 5° | 0.01
- 3: C5-C6-C7-C8 -91°; C6-C7-C8-Cl9 58°; C7-C8-C10-O11 -30° | 0.09
- 4: C5-C6-C7-C8 98°; C6-C7-C8-Cl9 -64°; C7-C8-C10-O11 -92° | 0.43
- 5: C5-C6-C7-C8 -98°; C6-C7-C8-Cl9 -175°; C7-C8-C10-O11 -112° | 0.84

## COCc1ccc(C(=O)OC)o1

- 1: C1-O2-C3-C4 -66°; O2-C3-C4-C5 -82°; C6-C7-C8-O9 -180°; C7-C8-O10-C11 180° | 0.00
- 2: C1-O2-C3-C4 64°; O2-C3-C4-C5 74°; C6-C7-C8-O9 -2°; C7-C8-O10-C11 180° | 0.04
- 3: C1-O2-C3-C4 -180°; O2-C3-C4-C5 0°; C6-C7-C8-O9 180°; C7-C8-O10-C11 180° | 0.26
- 4: C1-O2-C3-C4 -180°; O2-C3-C4-C5 1°; C6-C7-C8-O9 0°; C7-C8-O10-C11 -180° | 0.31
- 5: C1-O2-C3-C4 -74°; O2-C3-C4-C5 -31°; C6-C7-C8-O9 179°; C7-C8-O10-C11 180° | 0.34

## OCc1ncnn1CC[C@H]1CCCc2cn[nH]c21

- 1: H19-O1-C2-C3 -64°; O1-C2-C3-N4 97°; N6-N7-C8-C9 -48°; N7-C8-C9-C10 -65°; C8-C9-C10-C11 169°; hydrogen bond N17-H···O1 1.93 Å | 0.00
- 2: H19-O1-C2-C3 -14°; O1-C2-C3-N4 13°; N6-N7-C8-C9 96°; N7-C8-C9-C10 -55°; C8-C9-C10-C11 179°; hydrogen bond O1-H···N4 2.14 Å; hydrogen bond N17-H···N6 2.11 Å | 1.35
- 3: H19-O1-C2-C3 -70°; O1-C2-C3-N4 111°; N6-N7-C8-C9 -44°; N7-C8-C9-C10 -59°; C8-C9-C10-C11 166°; hydrogen bond N17-H···O1 1.98 Å | 1.35
- 4: H19-O1-C2-C3 66°; O1-C2-C3-N4 -116°; N6-N7-C8-C9 -81°; N7-C8-C9-C10 130°; C8-C9-C10-C11 157°; hydrogen bond N17-H···N6 2.05 Å | 3.58
- 5: H19-O1-C2-C3 -4°; O1-C2-C3-N4 3°; N6-N7-C8-C9 -94°; N7-C8-C9-C10 58°; C8-C9-C10-C11 60°; hydrogen bond O1-H···N4 2.10 Å | 3.68

## C=C[C@H](S/C=C/CCl)C(=C)C

- 1: C1-C2-C3-S4 -119°; C2-C3-S4-C5 177°; C3-S4-C5-C6 -147°; C5-C6-C7-Cl8 -117°; C2-C3-C9-C10 -130° | 0.00
- 2: C1-C2-C3-S4 0°; C2-C3-S4-C5 -70°; C3-S4-C5-C6 -178°; C5-C6-C7-Cl8 115°; C2-C3-C9-C10 20° | 0.12
- 3: C1-C2-C3-S4 1°; C2-C3-S4-C5 -72°; C3-S4-C5-C6 -174°; C5-C6-C7-Cl8 -116°; C2-C3-C9-C10 20° | 0.17
- 4: C1-C2-C3-S4 -116°; C2-C3-S4-C5 -176°; C3-S4-C5-C6 150°; C5-C6-C7-Cl8 -113°; C2-C3-C9-C10 -126° | 0.28
- 5: C1-C2-C3-S4 141°; C2-C3-S4-C5 173°; C3-S4-C5-C6 179°; C5-C6-C7-Cl8 -113°; C2-C3-C9-C10 -112° | 0.58

## COc1nc([C@H](C(F)F)[C@H](O)N(C)C)sc1N

- 1: C1-O2-C3-N4 1°; N4-C5-C6-C7 132°; C5-C6-C7-F8 -56°; C5-C6-C10-O11 -62°; C6-C10-O11-H24 64°; hydrogen bond O11-H···N4 1.99 Å | 0.00
- 2: C1-O2-C3-N4 -3°; N4-C5-C6-C7 -157°; C5-C6-C7-F8 57°; C5-C6-C10-O11 -60°; C6-C10-O11-H24 27°; hydrogen bond O11-H···N4 2.07 Å | 1.01
- 3: C1-O2-C3-N4 -9°; N4-C5-C6-C7 66°; C5-C6-C7-F8 158°; C5-C6-C10-O11 -67°; C6-C10-O11-H24 156° | 3.56
- 4: C1-O2-C3-N4 0°; N4-C5-C6-C7 -125°; C5-C6-C7-F8 68°; C5-C6-C10-O11 70°; C6-C10-O11-H24 -73° | 4.54